# Computed conformers of CO/C(C[SiH3])=N/CCl (gas phase, atoms numbered as in the SMILES, hydrogens last, ±0.4 kJ/mol)

| conformer | shape | relative energy (kJ/mol) |
| --- | --- | --- |
| 1 | C1-O2-C3-C4 -178°; O2-C3-C4-Si5 68°; C3-N6-C7-Cl8 74° | 0.0 |
| 2 | C1-O2-C3-C4 -177°; O2-C3-C4-Si5 86°; C3-N6-C7-Cl8 -80° | 0.3 |
| 3 | C1-O2-C3-C4 177°; O2-C3-C4-Si5 -85°; C3-N6-C7-Cl8 -179° | 9.4 |